Geometry, computed (gas phase, Å, at the energy minimum):

**CS(=O)(=O)[C@@H](C#N)CC1CCC1, C8H13NO2S**

25
CS(=O)(=O)[C@@H](C#N)CC1CCC1 C8H13NO2S
C 2.076 1.386 2.938
H 1.798 0.472 3.455
C -0.534 1.508 1.313
H -1.819 0.407 -0.806
H 0.299 -0.407 1.340
C 0.329 0.329 -0.702
C -1.201 -0.764 -2.529
H -3.074 -1.722 -1.928
S 2.119 1.078 1.203
H 1.381 2.195 3.144
H 0.487 1.285 -1.202
O 2.355 2.313 0.523
N -1.297 2.274 1.723
O 2.954 -0.060 0.960
C 0.436 0.540 0.813
H -1.687 -0.094 -3.233
C -1.338 -1.705 -0.598
H -0.425 -2.296 -0.498
H 1.135 -0.344 -0.998
H 3.091 1.675 3.204
C -2.011 -1.952 -1.966
H -1.942 -1.822 0.299
C -1.008 -0.272 -1.078
H -1.874 -2.926 -2.430
H -0.252 -1.099 -2.949

Rotational constants (GHz): 1.493, 0.471, 0.418

**Nc1cc(O)n[nH]1, C3H5N3O**

12
Nc1cc(O)n[nH]1 C3H5N3O
O -0.811 -1.149 2.347
N 1.069 1.195 -1.465
H 1.394 0.400 1.394
N -1.413 -0.817 0.127
C 0.352 0.418 -0.555
N -0.809 -0.166 -0.914
H 1.914 1.558 -1.055
H 1.295 0.698 -2.313
H -1.648 -1.621 2.293
C -0.577 -0.630 1.126
C 0.557 0.132 0.777
H -1.324 -0.015 -1.760

Rotational constants (GHz): 7.766, 2.065, 1.637

**C#C[C@@H]1C[C@@H](NC(=O)c2ccccc2)C[C@@H]2C[C@H](CC)NC[C@@H]21, C20H26N2O**

49
C#C[C@@H]1C[C@@H](NC(=O)c2ccccc2)C[C@@H]2C[C@H](CC)NC[C@@H]21 C20H26N2O
H -4.301 0.059 0.753
N 1.784 -0.001 -0.554
H 5.536 -0.388 -1.608
C -1.819 -0.400 -0.323
C 0.135 0.033 1.243
C -2.414 0.149 3.459
C -2.968 0.713 2.149
O 3.418 -1.531 -0.864
H 0.907 -2.476 -0.994
C 1.049 -0.835 0.388
C -0.882 -1.275 -1.176
H 0.717 0.824 1.725
H -0.175 -2.600 0.384
H -0.256 -0.594 2.042
H -2.533 2.140 0.622
H -1.379 2.175 1.944
C -1.623 -2.295 -1.919
H -0.408 -0.617 -1.912
C -3.528 -0.175 4.444
C 2.992 1.570 -2.666
H -1.721 0.871 3.896
H 5.625 2.994 -4.252
H 1.916 1.661 -2.596
C -1.957 1.505 1.301
C 5.745 1.297 -2.940
H -3.135 -0.636 5.349
C -2.238 -3.145 -2.514
C 5.040 0.417 -2.131
H -0.571 1.331 -0.299
C 5.076 2.312 -3.617
C 3.661 0.557 -1.979
H 1.559 0.975 -0.616
H -2.771 -3.894 -3.044
H -3.300 -1.917 0.067
H -3.756 1.417 2.431
H -1.840 -0.757 3.264
H -2.489 0.127 -1.012
H 6.816 1.192 -3.045
C 2.959 -0.422 -1.090
C 0.243 -1.905 -0.347
H 1.787 -1.333 1.018
C -1.014 0.656 0.445
H -4.241 -0.859 3.989
H -2.109 -1.767 1.336
H 3.173 3.218 -4.025
H -4.062 0.730 4.734
N -3.633 -0.353 1.392
C 3.698 2.443 -3.485
C -2.713 -1.193 0.631

Rotational constants (GHz): 0.487, 0.122, 0.113

**CCc1cccc2ccc(CN)cc12, C13H15N**

29
CCc1cccc2ccc(CN)cc12 C13H15N
C 0.544 -1.483 -2.159
C -1.984 -0.900 2.423
H 2.565 -2.008 -1.593
H 1.927 2.903 -2.867
C 0.176 1.793 -0.174
H -1.485 1.730 2.806
C -1.066 1.385 1.871
H -0.466 -1.868 -2.008
H -0.283 3.287 1.312
C -0.669 -0.434 0.344
C 0.043 0.426 -0.535
H 1.383 -2.298 -0.325
C 0.615 -0.033 -1.760
C 1.549 -2.350 -1.400
C 1.403 2.226 -2.208
H 1.701 0.523 -3.498
H -0.478 -1.219 3.766
H -2.000 -1.899 1.974
H 0.963 3.719 -0.744
H -0.786 -1.478 0.085
C 1.273 0.868 -2.565
C -0.392 2.243 1.046
H 1.475 -3.392 -1.708
H -1.960 -1.462 4.392
C -1.218 0.022 1.515
C 0.868 2.680 -1.032
N -1.426 -0.865 3.776
H -3.019 -0.560 2.491
H 0.746 -1.556 -3.228

Rotational constants (GHz): 1.069, 0.519, 0.368

**C=CCC/C(=N/CS(C)(=O)=O)OC, C8H15NO3S**

28
C=CCC/C(=N/CS(C)(=O)=O)OC C8H15NO3S
C 2.370 1.367 1.347
O 3.197 -0.940 2.249
H 1.572 1.769 0.728
C -1.704 -2.620 0.138
C -0.246 -0.920 -0.727
H 2.369 1.827 2.332
H -2.327 -2.696 -0.752
H -0.260 1.200 -2.387
C -1.201 1.155 -1.835
H 1.871 -2.083 0.094
C -1.441 -0.271 -1.365
H 3.342 1.478 0.875
H -2.182 -1.980 0.878
H -1.148 3.220 -1.109
O 0.756 -0.466 2.219
C -1.185 2.195 -0.754
H -1.227 0.988 0.994
H -2.277 -0.290 -0.664
H 2.927 -0.781 -0.514
N 0.896 -0.361 -0.762
H -1.556 -3.607 0.561
H -1.739 -0.896 -2.211
C 1.969 -1.006 -0.051
H -1.990 1.417 -2.544
H -1.221 2.809 1.253
S 2.054 -0.348 1.615
C -1.222 1.979 0.560
O -0.400 -2.142 -0.172

Rotational constants (GHz): 0.967, 0.548, 0.428